# Computed bond dissociation enthalpy by substituent (isolated molecules, 298.15 K, from a machine-learned potential, ±2 kJ/mol)

substituent: molecule; product; bond dissociation enthalpy (kJ/mol)
- 4-chlorophenyl: Clc1ccc(CCC(Cl)C2CC2)cc1; Cl[C](CCc1ccc(Cl)cc1)C1CC1 + [H]; 395
- nitro: O=[N+]([O-])CCC(Cl)C1CC1; O=[N+]([O-])CC[C](Cl)C1CC1 + [H]; 395
- H: CCC(Cl)C1CC1; CC[C](Cl)C1CC1 + [H]; 397
- methyl: CCCC(Cl)C1CC1; CCC[C](Cl)C1CC1 + [H]; 398
- chloro: ClCCC(Cl)C1CC1; ClCC[C](Cl)C1CC1 + [H]; 400
- 2-furyl: ClC(CCc1ccco1)C1CC1; Cl[C](CCc1ccco1)C1CC1 + [H]; 403

- silyl: OCCCc1cccc([SiH3])c1; OCCCc1[c]c([SiH3])ccc1 + [H]; 464
- isopropyl: CC(C)c1cccc(CCCO)c1; CC(C)c1[c]c(CCCO)ccc1 + [H]; 467
- H: OCCCc1ccccc1; OCCCc1[c]cccc1 + [H]; 469
- methoxy: COc1cccc(CCCO)c1; COc1[c]c(CCCO)ccc1 + [H]; 470
- benzyl: OCCCc1cccc(Cc2ccccc2)c1; OCCCc1[c]c(Cc2ccccc2)ccc1 + [H]; 471
- aminomethyl: NCc1cccc(CCCO)c1; NCc1[c]c(CCCO)ccc1 + [H]; 472
- 2-furyl: OCCCc1cccc(-c2ccco2)c1; OCCCc1[c]c(-c2ccco2)ccc1 + [H]; 474
- mercapto: OCCCc1cccc(S)c1; OCCCc1[c]c(S)ccc1 + [H]; 474
- formyl: O=Cc1cccc(CCCO)c1; O=Cc1[c]c(CCCO)ccc1 + [H]; 474
- bromo: OCCCc1cccc(Br)c1; OCCCc1[c]c(Br)ccc1 + [H]; 476
- trifluoromethyl: OCCCc1cccc(C(F)(F)F)c1; OCCCc1[c]c(C(F)(F)F)ccc1 + [H]; 477
- fluoro: OCCCc1cccc(F)c1; OCCCc1[c]c(F)ccc1 + [H]; 481

- 4-chlorophenyl: CN(C)CC(=O)CC(O)c1ccc(Cl)cc1; CN(C)[CH]C(=O)CC(O)c1ccc(Cl)cc1 + [H]; 321
- hydroxy: CN(C)CC(=O)CC(O)O; CN(C)[CH]C(=O)CC(O)O + [H]; 321
- trifluoromethoxy: CN(C)CC(=O)CC(O)OC(F)(F)F; CN(C)[CH]C(=O)CC(O)OC(F)(F)F + [H]; 322
- methyl: CC(O)CC(=O)CN(C)C; CC(O)CC(=O)[CH]N(C)C + [H]; 322
- aminomethyl: CN(C)CC(=O)CC(O)CN; CN(C)[CH]C(=O)CC(O)CN + [H]; 324
- methylthio: CSC(O)CC(=O)CN(C)C; CSC(O)CC(=O)[CH]N(C)C + [H]; 336
- H: CN(C)CC(=O)CCO; CN(C)[CH]C(=O)CCO + [H]; 337